Relaxed molecules, computed positions (bohr). Atoms in the order of the SMILES, hydrogens last

# C#C[C@@](C)(N)O

atom  x (bohr)  y (bohr)  z (bohr)
C1    0.408     -4.322    1.690
C2    0.248     -2.234    0.798
C3    0.068     0.281     -0.391
C4    -2.150    1.775     0.645
N5    2.386     1.628     0.125
O6    -0.452    -0.016    -3.025
H7    0.540     -6.155    2.497
H8    -2.216    3.598     -0.308
H9    -3.902    0.770     0.275
H10   -1.917    2.064     2.663
H11   3.903     0.598     -0.415
H12   2.388     3.265     -0.863
H13   0.698     -1.254    -3.690

Bonds of each atom but hydrogen, with their lengths:
C1: C2 2.276, H7 2.007
C2: C1 2.276, C3 2.788
C3: C2 2.788, C4 2.868, N5 2.730, O6 2.701
C4: C3 2.868, H8 2.058, H9 2.053, H10 2.052
N5: C3 2.730, H11 1.911, H12 1.912
O6: C3 2.701, H13 1.816

Angles: C1–C2–C3 178°, C2–C3–C4 111°, C2–C3–N5 108°, C2–C3–O6 109°, C4–C3–N5 109°, C4–C3–O6 105°, N5–C3–O6 114°

# C=C[C@@H]1C[C@@H]1C(=C)C

atom  x (bohr)  y (bohr)  z (bohr)
C1    -2.328    -3.539    3.512
C2    -0.966    -1.663    2.522
C3    1.269     -2.036    0.912
C4    3.451     -0.201    1.110
C5    1.841     -0.175    -1.205
C6    0.048     1.908     -1.784
C7    0.371     4.264     -0.942
C8    -2.166    1.156     -3.385
H9    -1.846    -5.497    3.178
H10   -3.953    -3.156    4.688
H11   -1.501    0.281     2.894
H12   1.748     -3.987    0.533
H13   5.343     -0.947    0.973
H14   3.222     1.331     2.439
H15   2.646     -1.056    -2.870
H16   -0.971    5.735     -1.394
H17   1.982     4.773     0.207
H18   -3.356    2.770     -3.840
H19   -3.304    -0.254    -2.400
H20   -1.529    0.294     -5.147

Bonds of each atom but hydrogen, with their lengths:
C1: C2 2.521, H9 2.044, H10 2.042
C2: C1 2.521, C3 2.780, H11 2.050
C3: C2 2.780, C4 2.858, C5 2.876, H12 2.044
C4: C3 2.858, C5 2.820, H13 2.038, H14 2.041
C5: C3 2.876, C4 2.820, C6 2.809, H15 2.049
C6: C5 2.809, C7 2.523, C8 2.834
C7: C6 2.523, H16 2.042, H17 2.043
C8: C6 2.834, H18 2.056, H19 2.062, H20 2.062

Angles: C1–C2–C3 124°, C2–C3–C4 119°, C2–C3–C5 120°, C4–C3–C5 59°, C3–C4–C5 61°, C3–C5–C4 60°, C3–C5–C6 120°, C4–C5–C6 123°, C5–C6–C7 123°, C5–C6–C8 115°, C7–C6–C8 122°

# C=C[C@@H](OC(=O)CC=O)C(C)=O

atom  x (bohr)  y (bohr)  z (bohr)
C1    -0.150    -5.409    -3.215
C2    -1.037    -3.905    -1.406
C3    0.203     -1.475    -0.676
O4    -1.719    0.418     -0.608
C5    -0.851    2.751     -0.117
O6    1.362     3.264     0.044
C7    -2.991    4.591     0.200
C8    -2.055    7.262     0.535
O9    -2.976    9.038     -0.555
C10   1.406     -1.742    1.952
C11   3.998     -2.885    1.997
O12   0.278     -1.078    3.819
H13   -1.052    -7.187    -3.650
H14   1.498     -4.897    -4.310
H15   -2.695    -4.415    -0.319
H16   1.660     -0.952    -2.034
H17   -4.025    4.029     1.897
H18   -4.291    4.480     -1.390
H19   -0.483    7.510     1.872
H20   4.087     -4.545    0.784
H21   4.513     -3.374    3.921
H22   5.327     -1.492    1.259

Bonds of each atom but hydrogen, with their lengths:
C1: C2 2.514, H13 2.041, H14 2.044
C2: C1 2.514, C3 2.824, H15 2.047
C3: C2 2.824, O4 2.699, C10 2.903, H16 2.059
O4: C3 2.699, C5 2.537
C5: O4 2.537, O6 2.277, C7 2.840
O6: C5 2.277
C7: C5 2.840, C8 2.850, H17 2.065, H18 2.057
C8: C7 2.850, O9 2.278, H19 2.079
O9: C8 2.278
C10: C3 2.903, C11 2.833, O12 2.280
C11: C10 2.833, H20 2.058, H21 2.051, H22 2.062
O12: C10 2.280

Angles: C1–C2–C3 123°, C2–C3–O4 107°, C2–C3–C10 110°, O4–C3–C10 110°, C3–O4–C5 114°, O4–C5–O6 124°, O4–C5–C7 111°, O6–C5–C7 125°, C5–C7–C8 112°, C7–C8–O9 123°, C3–C10–C11 116°, C3–C10–O12 121°, C11–C10–O12 124°

# COC(=O)C(=S)CCCO

atom  x (bohr)  y (bohr)  z (bohr)
C1    -4.201    3.105     3.604
O2    -3.854    1.819     1.237
C3    -1.486    1.780     0.407
O4    0.287     2.679     1.536
C5    -1.264    0.456     -2.099
S6    -2.018    2.014     -4.613
C7    -0.415    -2.253    -2.025
C8    1.841     -2.806    -0.302
C9    4.318     -1.726    -1.279
O10   4.206     0.894     -1.772
H11   -6.205    2.978     3.999
H12   -3.103    2.187     5.078
H13   -3.609    5.063     3.431
H14   -0.034    -2.846    -3.960
H15   -2.041    -3.340    -1.347
H16   2.045     -4.853    -0.135
H17   1.472     -2.096    1.601
H18   5.826     -2.167    0.066
H19   4.802     -2.616    -3.072
H20   3.430     1.730     -0.351

Bonds of each atom but hydrogen, with their lengths:
C1: O2 2.716, H11 2.047, H12 2.055, H13 2.053
O2: C1 2.716, C3 2.510
C3: O2 2.510, O4 2.286, C5 2.843
O4: C3 2.286
C5: C3 2.843, S6 3.052, C7 2.840
S6: C5 3.052
C7: C5 2.840, C8 2.892, H14 2.059, H15 2.070
C8: C7 2.892, C9 2.873, H16 2.064, H17 2.064
C9: C8 2.873, O10 2.668, H18 2.068, H19 2.059
O10: C9 2.668, H20 1.822

Angles: C1–O2–C3 115°, O2–C3–O4 124°, O2–C3–C5 112°, O4–C3–C5 124°, C3–C5–S6 118°, C3–C5–C7 116°, S6–C5–C7 126°, C5–C7–C8 116°, C7–C8–C9 113°, C8–C9–O10 113°